Relaxed molecules, calculated positions (Å). Atoms in the order of the SMILES, hydrogens last

Positions:
C1 0.957 -1.755 -1.076
C2 0.454 -0.382 -0.773
C3 0.499 0.192 0.429
C4 -0.039 1.558 0.703
N5 -1.227 1.525 1.594
N6 -2.158 0.860 1.132
N7 -3.069 0.272 0.799
H8 1.359 -2.231 -0.184
H9 0.158 -2.382 -1.472
H10 1.741 -1.723 -1.833
H11 0.031 0.180 -1.600
H12 0.907 -0.350 1.275
H13 0.680 2.172 1.238
H14 -0.293 2.063 -0.232

Bonds of each atom but hydrogen, with their lengths:
C1: C2 1.493, H8 1.088, H9 1.090, H10 1.090
C2: C1 1.493, C3 1.333, H11 1.086
C3: C2 1.333, C4 1.493, H12 1.084
C4: C3 1.493, N5 1.485, H13 1.086, H14 1.093
N5: C4 1.485, N6 1.234
N6: N5 1.234, N7 1.134
N7: N6 1.134

Double bonds: C2=C3, N5=N6, N6=N7

C2=C3 E: C1 and C4 on opposite sides

SMILES: C/C=C/CN=[N+]=[N-]

---

Positions:
C1 0.830 -0.154 -2.677
C2 0.676 -0.915 -1.593
C3 0.463 -2.397 -1.666
C4 0.699 -0.294 -0.223
C5 1.596 -1.034 0.766
O6 2.710 -1.442 0.572
N7 0.901 -1.156 1.958
C8 -0.369 -0.620 1.944
O9 -1.116 -0.524 2.879
C10 -0.660 -0.256 0.487
O11 -1.396 0.949 0.352
C12 -0.880 2.019 1.000
C13 -1.769 3.213 0.853
O14 0.162 1.975 1.600
H15 0.789 -0.580 -3.670
H16 1.007 0.910 -2.597
H17 1.314 -2.921 -1.227
H18 -0.427 -2.705 -1.113
H19 0.350 -2.724 -2.696
H20 1.095 0.720 -0.281
H21 1.328 -1.521 2.795
H22 -1.326 -1.022 0.090
H23 -1.312 4.064 1.346
H24 -2.736 2.993 1.300
H25 -1.929 3.423 -0.202

Bonds of each atom but hydrogen, with their lengths:
C1: C2 1.333, H15 1.081, H16 1.082
C2: C1 1.333, C3 1.499, C4 1.504
C3: C2 1.499, H17 1.092, H18 1.092, H19 1.087
C4: C2 1.504, C5 1.527, C10 1.534, H20 1.090
C5: C4 1.527, O6 1.202, N7 1.385
O6: C5 1.202
N7: C5 1.385, C8 1.379, H21 1.008
C8: N7 1.379, O9 1.201, C10 1.530
O9: C8 1.201
C10: C4 1.534, C8 1.530, O11 1.418, H22 1.090
O11: C10 1.418, C12 1.353
C12: O11 1.353, C13 1.496, O14 1.203
C13: C12 1.496, H23 1.084, H24 1.088, H25 1.088
O14: C12 1.203

Double bonds: C1=C2, C5=O6, C8=O9, C12=O14

SMILES: C=C(C)[C@@H]1C(=O)NC(=O)[C@H]1OC(C)=O

---

Positions:
C1 3.293 2.745 -0.914
C2 2.502 2.461 0.116
C3 1.336 1.545 -0.015
O4 1.309 0.680 1.056
C5 0.417 -0.356 0.994
C6 -0.498 -0.570 0.041
C7 -1.383 -1.711 0.064
C8 -2.397 -2.087 -0.764
C9 -2.916 -3.311 -0.235
C10 -2.181 -3.583 0.868
O11 -1.239 -2.621 1.068
N12 0.063 2.414 -0.018
O13 -0.372 2.714 -1.119
O14 -0.383 2.765 1.055
H15 3.126 2.304 -1.887
H16 4.123 3.427 -0.809
H17 2.647 2.893 1.097
H18 1.305 1.036 -0.978
H19 0.536 -1.012 1.841
H20 -0.639 0.103 -0.793
H21 -2.730 -1.552 -1.636
H22 -3.726 -3.903 -0.623
H23 -2.194 -4.381 1.587

Bonds of each atom but hydrogen, with their lengths:
C1: C2 1.329, H15 1.081, H16 1.079
C2: C1 1.329, C3 1.489, H17 1.082
C3: C2 1.489, O4 1.377, N12 1.541, H18 1.090
O4: C3 1.377, C5 1.369
C5: O4 1.369, C6 1.338, H19 1.078
C6: C5 1.338, C7 1.444, H20 1.081
C7: C6 1.444, C8 1.362, O11 1.363
C8: C7 1.362, C9 1.431, H21 1.076
C9: C8 1.431, C10 1.353, H22 1.076
C10: C9 1.353, O11 1.361, H23 1.074
O11: C7 1.363, C10 1.361
N12: C3 1.541, O13 1.221, O14 1.214
O13: N12 1.221
O14: N12 1.214

Double bonds: C1=C2, C5=C6, N12=O13
Aromatic bonds: C7:C8, C7:O11, C8:C9, C9:C10, C10:O11

C3 [C@@H]: H18, O4, N12 clockwise seen from C2
C5=C6 E: O4 and C7 on opposite sides

SMILES: C=C[C@@H](O/C=C/c1ccco1)[N+](=O)[O-]

---

Positions:
C1 2.100 1.472 -1.981
C2 2.007 0.955 -0.757
C3 1.756 -0.493 -0.460
C4 2.986 -1.118 0.198
C5 0.542 -0.661 0.455
C6 -0.753 -0.098 -0.133
C7 -1.193 -0.866 -1.341
C8 -1.316 -0.338 -2.557
N9 -1.820 -0.134 0.863
C10 -1.876 0.772 1.872
C11 -3.062 0.652 2.797
O12 -1.015 1.621 2.032
H13 2.298 2.523 -2.136
H14 1.981 0.851 -2.860
H15 2.120 1.604 0.108
H16 1.565 -1.006 -1.406
H17 2.812 -2.170 0.424
H18 3.219 -0.607 1.134
H19 3.856 -1.043 -0.452
H20 0.730 -0.148 1.400
H21 0.397 -1.721 0.679
H22 -0.592 0.946 -0.404
H23 -1.392 -1.924 -1.190
H24 -1.618 -0.937 -3.404
H25 -1.106 0.709 -2.732
H26 -2.594 -0.756 0.723
H27 -3.804 -0.066 2.454
H28 -3.523 1.632 2.897
H29 -2.705 0.350 3.780

Bonds of each atom but hydrogen, with their lengths:
C1: C2 1.332, H13 1.081, H14 1.083
C2: C1 1.332, C3 1.499, H15 1.087
C3: C2 1.499, C4 1.529, C5 1.529, H16 1.093
C4: C3 1.529, H17 1.090, H18 1.092, H19 1.089
C5: C3 1.529, C6 1.530, H20 1.092, H21 1.093
C6: C5 1.530, C7 1.498, N9 1.460, H22 1.091
C7: C6 1.498, C8 1.331, H23 1.087
C8: C7 1.331, H24 1.080, H25 1.082
N9: C6 1.460, C10 1.357, H26 1.003
C10: N9 1.357, C11 1.509, O12 1.220
C11: C10 1.509, H27 1.088, H28 1.088, H29 1.089
O12: C10 1.220

Double bonds: C1=C2, C7=C8, C10=O12

C3 [C@@H]: H16, C4, C5 clockwise seen from C2
C6 [C@@H]: H22, C7, N9 clockwise seen from C5

SMILES: C=C[C@@H](C)C[C@@H](C=C)NC(C)=O